Conformers (calculated, isolated molecules, atoms numbered as in the SMILES, hydrogens last, ±0.1 kcal/mol):

COC(=O)/C=C/F

conformer	shape	ΔE (kcal/mol)
1	C1-O2-C3-O4 0°; O2-C3-C5-C6 -180°	0.00
2	C1-O2-C3-O4 0°; O2-C3-C5-C6 0°	0.49

COC(=O)/C=C\F

conformer	shape	ΔE (kcal/mol)
1	C1-O2-C3-O4 0°; O2-C3-C5-C6 0°	0.00
2	C1-O2-C3-O4 0°; O2-C3-C5-C6 179°	0.00

COC(=O)/C=C/N

conformer	shape	ΔE (kcal/mol)
1	C1-O2-C3-O4 1°; O2-C3-C5-C6 180°; C5-C6-N7-H13 15°	0.00
2	C1-O2-C3-O4 0°; O2-C3-C5-C6 0°; C5-C6-N7-H13 161°	0.87